Conformers (computed, isolated molecules, atoms numbered as in the SMILES, hydrogens last, machine-learned potential, ±0.004 eV):

**CC(C)(C)/C(=C/[C@@]12CCN[C@H]1[C@H](C(=O)O)C2)c1ccnc(Br)c1**

conformer  shape                                                                                             energy above the lowest (eV)
1          C1-C2-C5-C6 -3°; C5-C6-C7-C8 84°; C11-C12-C13-O14 -13°; C12-C13-O15-H41 178°; C2-C5-C17-C18 -88°  0.000
2          C1-C2-C5-C6 1°; C5-C6-C7-C8 93°; C11-C12-C13-O14 -18°; C12-C13-O15-H41 178°; C2-C5-C17-C18 99°    0.005
3          C1-C2-C5-C6 -2°; C5-C6-C7-C8 85°; C11-C12-C13-O14 -43°; C12-C13-O15-H41 180°; C2-C5-C17-C18 92°   0.007
4          C1-C2-C5-C6 -2°; C5-C6-C7-C8 85°; C11-C12-C13-O14 131°; C12-C13-O15-H41 -180°; C2-C5-C17-C18 92°  0.044
5          C1-C2-C5-C6 0°; C5-C6-C7-C8 91°; C11-C12-C13-O14 -161°; C12-C13-O15-H41 180°; C2-C5-C17-C18 -83°  0.055

**CC(C)(C)/C(=C\[C@@]12CCN[C@@H]1[C@@H](C(=O)O)C2)c1ccnc(Br)c1**

conformer  shape                                                                                              energy above the lowest (eV)
1          C1-C2-C5-C6 96°; C5-C6-C7-C8 90°; C11-C12-C13-O14 89°; C12-C13-O15-H41 176°; C2-C5-C17-C18 82°     0.000
2          C1-C2-C5-C6 95°; C5-C6-C7-C8 91°; C11-C12-C13-O14 90°; C12-C13-O15-H41 176°; C2-C5-C17-C18 82°     0.000
3          C1-C2-C5-C6 -145°; C5-C6-C7-C8 90°; C11-C12-C13-O14 90°; C12-C13-O15-H41 176°; C2-C5-C17-C18 -94°  0.005
4          C1-C2-C5-C6 -26°; C5-C6-C7-C8 90°; C11-C12-C13-O14 31°; C12-C13-O15-H41 -178°; C2-C5-C17-C18 88°   0.028
5          C1-C2-C5-C6 154°; C5-C6-C7-C8 -89°; C11-C12-C13-O14 84°; C12-C13-O15-H41 176°; C2-C5-C17-C18 93°   0.058

**CC(C)(C)/C(=C/c1ccccc1)c1cnon1**

conformer  shape                                                   energy above the lowest (eV)
1          C1-C2-C5-C6 128°; C5-C6-C7-C8 137°; C2-C5-C13-C14 127°  0.000
2          C1-C2-C5-C6 125°; C5-C6-C7-C8 -148°; C2-C5-C13-C14 77°  0.094